Binding of pairs of molecules, calculated (isolated molecules, best geometry found, against the relaxed molecules far apart, from a machine-learned potential, ±0.1 kcal/mol):

pair	energy gained on contact (kcal/mol)
NC/C=C/O with acetamide (CC(N)=O)	10.9
methylphosphine (CP) with nitrogen (N#N)	0.8